## Computed enthalpies of isomers (isolated molecules, 298.15 K, ±0.2 kcal/mol)

### C13H24N2O2S

isomer: ΔH relative to the lowest isomer listed (kcal/mol)
- C=C[C@]1(CCO)CN[C@H]2[C@H](C1)[C@@H](NO)CC[C@H]2S: 0.0
- C=C[C@]1(CCO)CN[C@H]2[C@H](C1)[C@H](NO)CC[C@@H]2S: 1.9
- C=C[C@]1(CCO)CN[C@@H]2[C@H](C1)[C@H](NO)CC[C@H]2S: 2.1
- C=C[C@]1(CCO)CN[C@H]2[C@@H](C1)[C@H](NO)CC[C@@H]2S: 3.8

### C6H13NOSi

- CC(=O)N[C@H]1CC[C@H]1[SiH3]: 0.0
- CC(=O)N[C@H]1CC[C@@H]1[SiH3]: 0.0